# Isomers of C7H10BF3O4, computed (gas phase, 298.15 K, ±0.011 eV)

isomer: ΔH relative to the lowest isomer listed (eV)
C=C[C@H](OC/C=C\B(O)O)OC(F)(F)F: 0.069
C=C[C@H](OC/C=C/B(O)O)OC(F)(F)F: 0.000